Geometry (computed, gas phase, Å, at the energy minimum):

21
C7H12O2
C -1.010 -0.114 -2.231
H 0.770 1.902 -2.605
H 1.892 1.487 -1.192
C 0.557 -0.670 -0.288
C 1.007 1.258 -1.770
H 1.189 0.549 2.751
C -0.152 -1.560 1.904
H -1.146 0.568 -3.068
H -0.318 -2.587 1.531
C -0.254 0.915 1.541
C -0.395 -0.461 0.905
H -1.902 -0.058 -1.604
O 0.224 -1.383 3.040
H -0.984 1.018 2.348
H 1.574 -0.476 0.051
O 1.057 1.154 2.015
H 0.503 -1.716 -0.605
H -0.958 -1.133 -2.620
H -0.457 1.681 0.796
H -1.427 -0.590 0.557
C 0.229 0.220 -1.456

Structure: C=C(C)C[C@@H](C=O)CO

25
C8H16O
H -1.302 -1.282 -0.332
H 0.180 -1.461 -1.260
H 0.020 0.065 2.234
C -0.087 0.487 -0.409
C -0.269 -2.354 1.766
C -0.742 0.996 -1.695
H 0.976 0.747 -0.434
H -0.840 2.718 -3.001
H 0.672 2.581 -2.109
H -1.349 -2.406 1.718
H -1.826 0.874 -1.613
O 0.053 0.997 2.002
H -0.750 2.242 0.656
C 0.435 -1.714 0.827
C -0.236 -1.040 -0.339
C 1.933 -1.643 0.872
H 2.359 -2.038 -0.052
C -0.407 2.441 -2.041
H -1.726 0.805 0.944
H -0.786 3.141 -1.298
H 0.219 -2.852 2.593
H 2.268 -0.610 0.968
C -0.699 1.167 0.812
H -0.426 0.353 -2.519
H 2.331 -2.213 1.709

Structure: C=C(C)C[C@@H](CC)CO

24
C7H15NO
H 1.116 -0.735 1.204
H -0.290 -2.677 1.564
C -0.886 -0.042 1.252
H 1.843 1.491 0.971
H -1.082 -0.480 2.232
H -0.762 1.597 -2.214
H -0.553 0.988 1.414
H 0.264 3.036 -1.673
H -0.270 -0.577 -1.506
H -2.902 0.253 1.033
C 0.821 1.154 -0.892
C 0.548 -0.323 -0.833
H 0.759 -2.889 0.161
H 2.900 1.128 -0.379
H -2.063 0.499 -0.330
H 1.427 -0.866 -1.194
H 2.145 2.724 -0.256
C 0.226 -0.842 0.575
C 0.064 1.974 -1.625
N -2.136 -0.106 0.479
O -1.191 -2.653 -0.301
C 1.989 1.659 -0.097
C -0.101 -2.334 0.540
H -1.866 -1.980 -0.126

Structure: C=C(C)C[C@@H](CN)CO

31
C10H20O
C 0.409 0.134 -1.145
H -1.110 0.217 2.797
H -1.091 2.090 -2.473
C -0.305 -0.054 0.205
H -0.180 -3.285 0.185
H -1.187 0.596 0.221
H 1.041 2.340 0.543
H -1.505 -1.637 -0.577
H -1.035 -1.033 -4.081
H 1.212 2.259 2.291
C -0.386 -0.963 -3.218
C -1.549 1.099 -2.488
H -2.096 0.984 -3.421
C 1.999 -0.134 1.338
C -0.064 -0.089 2.722
H -2.270 1.071 -1.669
C -0.506 0.031 -2.335
H -1.484 -1.570 1.190
H 0.371 -1.726 -3.096
H -0.397 2.337 1.569
H -0.012 -1.174 2.814
H 0.889 1.116 -1.162
H 1.195 -0.615 -1.234
H 0.471 0.343 3.569
H 2.548 0.179 2.228
C 0.564 0.392 1.414
O 0.197 -2.414 0.314
C 0.605 1.921 1.450
C -0.868 -1.465 0.295
H 2.018 -1.219 1.281
H 2.525 0.266 0.471

Structure: C=C(C)C[C@@H](CO)C(C)(C)C

26
C8H16O2
H -0.973 -2.023 -1.054
H 3.284 1.271 -1.213
H 0.069 1.367 -2.493
C 0.190 0.937 0.333
O -1.023 -2.506 1.895
O 0.793 -1.888 -0.084
H 0.681 0.525 1.215
C -0.222 -1.258 -0.864
H -2.674 -1.021 0.474
H -1.441 0.448 -0.967
H 0.203 -0.956 -1.824
C 1.237 1.296 -0.685
C -1.878 -0.415 0.915
H 2.863 0.550 0.436
H -2.342 0.514 1.261
C -1.363 -1.157 2.142
C 2.528 1.016 -0.483
H -0.327 1.846 0.655
H 0.233 2.906 -1.671
H 1.573 -1.327 -0.121
H 1.599 2.244 -2.580
H -2.159 -1.181 2.885
H -0.522 -0.622 2.594
C 0.766 1.989 -1.929
H -0.231 -2.504 1.344
C -0.866 -0.053 -0.181

Structure: C=C(C)C[C@@H](CO)CCO

24
C7H14O2S
C -0.351 -0.060 0.908
S 0.393 1.607 0.737
H 2.833 -0.378 -1.014
C -0.332 -1.409 -2.012
H -1.504 2.083 -0.600
H 2.156 -0.587 -2.723
H -1.204 -0.783 -1.812
C -0.609 -0.290 2.398
C 0.610 -1.110 0.343
C 0.830 -1.027 -1.143
C 2.001 -0.641 -1.654
H 1.566 -1.027 0.862
H -0.101 3.118 -0.989
H -0.139 1.435 -1.582
H 0.305 -0.080 2.966
H -1.442 1.384 2.762
C -0.430 2.103 -0.775
H -1.314 -0.064 0.394
O -1.697 0.457 2.876
H -0.083 -1.320 -3.067
O -0.192 2.465 1.812
H -0.853 -1.343 2.540
H 0.192 -2.091 0.586
H -0.633 -2.439 -1.813

Structure: C=C(C)C[C@@H](CO)[S@@](C)=O